**Geometry (calculated, gas phase, Å, at the energy minimum)**

21
C8H9BO3
H -0.2046 -0.3664 -2.5259
C 0.8506 0.5368 -0.9042
O 0.3330 -3.5465 2.1234
H -1.4681 1.7158 -3.0520
C 0.3662 2.8328 -0.4309
O 1.5872 -0.6078 -0.6458
H 0.5349 3.7236 0.1571
C -0.0895 -1.3724 0.9258
H 1.7891 1.6331 0.6693
B -0.4956 -2.4794 1.9245
H -0.0304 -4.1558 2.7684
O -1.6657 -2.4512 2.6383
C -0.0589 0.5364 -1.9506
H -1.0962 3.7552 -1.7031
H 1.7363 -2.3155 0.3964
C -0.7603 1.7034 -2.2356
H -2.1995 -1.6797 2.4522
C -0.5506 2.8505 -1.4772
C 1.0724 1.6714 -0.1384
H -0.7186 -0.5077 0.7466
C 1.0684 -1.4765 0.2616

Structure: OB(O)/C=C/Oc1ccccc1

42
C14H18N4O4S2
H -1.3852 -0.5031 -2.3592
S 2.2285 0.6611 4.4939
H -0.1812 2.0653 -1.5301
N 1.4904 4.5443 -0.4818
H 0.0215 -3.8199 -0.9279
C -2.1512 -0.9333 1.0499
H -0.0381 0.2909 -3.1448
C 0.2626 0.0238 -1.0869
H 2.9859 2.3191 2.1802
H 0.5491 4.4295 -0.8308
H 0.5304 -1.7513 -3.9282
O -2.8471 -2.8041 0.0357
H 0.6733 -0.5638 5.9690
O 3.5638 3.4395 0.2273
N -0.2603 0.1623 4.2492
H -0.3660 -3.8312 -3.3645
O 2.1854 2.4810 -1.6075
C -1.1183 -1.4226 0.1841
C -1.5780 -2.5586 -0.4013
C -0.9477 -3.5244 -1.3373
C 1.3540 1.2112 3.1074
H -2.1139 -0.0877 1.7150
N 0.0653 1.8960 0.5577
C -0.2935 -0.4756 -2.4101
H 1.5306 5.0970 0.3631
H 1.3399 0.1617 -1.1742
H -1.4582 1.2364 -0.6447
C -0.7371 -3.0015 -2.7595
S 2.2982 3.1321 -0.3444
C 0.2462 -1.8365 -2.8792
N 0.0830 0.8779 3.1408
C -3.1719 -1.8134 0.9114
H -1.6994 -2.7077 -3.1867
H 1.1609 -2.0776 -2.3314
H -1.5734 -4.4167 -1.3619
O 0.1346 -0.9127 -0.0052
C 1.3720 2.1824 0.8510
H -4.1461 -1.8841 1.3574
H -0.3690 1.4312 1.3519
C -0.3777 1.3600 -0.7251
C 0.7532 -0.0228 5.0406
C 1.9846 1.9460 2.0370

Structure: NS(=O)(=O)/C(=C/c1nncs1)NC[C@@H]1CCCCc2occc2O1

42
C14H18N4O4S2
C 0.2669 0.7807 3.3277
H 2.5117 1.3048 -0.5471
C -2.3237 -1.4726 -1.9676
S 1.2633 2.8668 1.0409
C -1.6086 -0.1656 -2.0603
H -0.2940 -4.1471 -2.0449
C -0.3483 1.6905 -2.3309
C -1.6092 -2.6190 -1.2535
O -2.4360 0.9139 -2.2328
C 2.3379 -0.7717 -0.2082
O 0.8417 -0.4353 -2.0114
H 0.2057 -0.9274 -0.1213
C 1.1138 0.3440 2.2349
N -0.3181 3.0591 0.8060
C 1.5650 1.0918 1.1970
C -0.2938 -3.0651 -1.9140
N -0.7166 1.6424 3.2597
H -0.8455 2.6992 1.6051
H 0.9830 -3.2299 -0.1796
N -1.3556 1.8393 4.4491
O 1.9159 3.2389 -0.1781
H -2.3068 -3.4562 -1.2384
S 0.4599 0.1165 4.9156
H 2.5864 -1.3964 0.6513
H 0.4987 2.3496 -2.4167
C -1.6607 2.0148 -2.4022
C -0.3170 0.2747 -2.1086
H -2.5709 -1.8002 -2.9821
H 3.1237 -0.9069 -0.9499
C 0.9541 -2.6802 -1.1249
N 2.3226 0.6228 0.1715
O 1.6124 3.4574 2.2839
C -0.8578 1.1045 5.3959
H -0.6222 2.7207 -0.1002
H -3.2756 -1.2768 -1.4712
H 1.8465 -2.9607 -1.6898
H -1.4392 -2.3533 -0.2076
H -1.2424 1.1142 6.4025
H -2.1838 2.9401 -2.5593
H 1.4299 -0.6895 2.2834
C 1.0087 -1.1999 -0.8104
H -0.2220 -2.6325 -2.9134

Structure: NS(=O)(=O)/C(=C\c1nncs1)NC[C@@H]1CCCCc2occc2O1

18
C6H10O2
C 0.2129 0.5399 -0.6537
H 2.9148 1.2172 -3.3407
C 2.1716 1.0916 -2.5704
C -0.8376 -0.0466 0.2235
O 0.6550 -0.4786 -1.5420
H -0.9145 -2.2932 2.6826
H 1.0527 0.9106 -0.0606
H 1.9335 1.9404 -1.9505
H -2.2267 0.1415 3.1193
C -1.8423 -0.6094 2.4311
O -1.3308 -1.6475 3.2573
H -1.6902 -0.4930 -0.2773
H -2.6757 -0.9664 1.8198
C 1.6001 -0.1063 -2.4361
H -0.1876 1.3722 -1.2412
H 0.0819 0.3965 2.0564
H 1.8634 -0.9391 -3.0717
C -0.7805 -0.0298 1.5545

Structure: C=COC/C=C/CO

18
C6H10O2
O -0.7454 -1.4819 -2.0152
C -0.6973 -0.0310 2.8402
H 0.2524 0.4638 2.9595
H -1.1848 -0.4150 3.7215
H 1.0276 0.6867 -2.9758
H 0.8579 2.2891 -1.2058
C 0.3985 0.8738 0.4306
C -1.3047 -0.1923 1.6646
C 0.8372 0.3401 -1.9680
H 0.9141 -1.4362 -0.7717
C 0.7322 1.2376 -0.9849
H 1.1466 0.2024 0.8617
H -1.2564 -0.9872 -1.3671
C 0.6106 -1.1315 -1.7772
H -2.2587 -0.6913 1.5762
O -0.8692 0.2120 0.4443
H 1.1983 -1.7030 -2.4917
H 0.3409 1.7638 1.0588

Structure: C=COC/C=C\CO

31
C10H13N4O2PS
C -0.1368 0.4697 -2.1401
C -0.6242 1.4006 0.3411
P -2.0466 -0.7020 1.3993
H 0.4752 -1.5096 2.9808
N 0.4188 -1.7287 2.0029
C -0.9759 -0.2701 -1.2702
H 3.5008 -1.5605 1.7617
O -0.7879 -1.2737 -3.1372
H 2.4318 3.6533 -0.8704
H 2.5313 -0.7312 2.9934
N -0.0291 -0.1558 -3.2864
C 1.4626 -1.3732 1.2043
C 0.4474 1.7068 -1.6931
C 2.6846 -0.8596 1.9239
C 1.9033 3.9810 -1.7600
H -0.6848 -2.5399 0.4623
N 0.1881 2.1457 -0.4947
H -0.7577 1.8361 1.3232
C -1.2286 0.2072 0.0566
H -3.9121 -2.2150 1.2524
H 1.0063 4.5210 -1.4739
S 1.4793 2.5701 -2.7884
C -3.4440 -1.5296 0.5457
O 1.4262 -1.4802 -0.0101
H -1.2917 -2.9179 2.0848
H 2.9683 0.0920 1.4808
H -4.1839 -0.7811 0.2666
H -3.1328 -2.0758 -0.3423
C -0.8576 -2.1368 1.4595
N -1.3756 -1.3518 -1.9003
H 2.5455 4.6088 -2.3723

Structure: CSc1ncc([P@@](C)CNC(C)=O)c2nonc12